Computed bonds broken and formed (isolated molecules, 298.15 K, bond dissociation enthalpies in kJ/mol, machine-learned potential, ±2 kJ/mol)

COCS(=O)(=O)NCC(C)=O + Cl (hydrogen chloride) → CC(=O)CCl + COCS(N)(=O)=O: ΔH 25.1 kJ/mol
  broken: C-N in COCS(=O)(=O)NCC(C)=O 360.9, Cl-H in Cl (hydrogen chloride) 431.1
  formed: C-Cl in CC(=O)CCl 318.9, N-H in COCS(N)(=O)=O 448.0

CSc1cccnc1OC(C)=O + ClCl (chlorine) → CC(=O)Oc1ncccc1SCCl + Cl (hydrogen chloride): ΔH -115.3 kJ/mol
  broken: C-H in CSc1cccnc1OC(C)=O 395.5, Cl-Cl in ClCl (chlorine) 242.0
  formed: C-Cl in CC(=O)Oc1ncccc1SCCl 321.7, H-Cl in Cl (hydrogen chloride) 431.1